Bonds broken and formed, calculated (gas phase, 298.15 K, bond dissociation enthalpies in kJ/mol, ±2 kJ/mol)

CC(C)(C)CC(=O)c1cccc(C(=O)O)c1 + S (hydrogen sulfide) → O=C(O)S + CC(C)(C)CC(=O)c1ccccc1; broken C-C in CC(C)(C)CC(=O)c1cccc(C(=O)O)c1 446.9, S-H in S (hydrogen sulfide) 380.5; formed C-S in O=C(O)S 326.6, C-H in CC(C)(C)CC(=O)c1ccccc1 471.2; ΔH 827.4 - 797.8 = 29.6 kJ/mol

C1Cc2[nH]nnc21 + CCl (chloromethane) → C (methane) + ClC1Cc2[nH]nnc21; broken H-C in C1Cc2[nH]nnc21 405.5, C-Cl in CCl (chloromethane) 349.7; formed H-C in C (methane) 438.0, C-Cl in ClC1Cc2[nH]nnc21 335.1; ΔH 755.2 - 773.1 = -17.9 kJ/mol